Conformers of OCC/C=C/[C@H]1C[C@@H]1CCO, calculated (isolated molecules, atoms numbered as in the SMILES, hydrogens last, from a machine-learned potential, ±0.1 kcal/mol)

conformer: shape | ΔE (kcal/mol)
1: H12-O1-C2-C3 -48°; O1-C2-C3-C4 61°; C2-C3-C4-C5 -106°; C4-C5-C6-C7 148°; C7-C8-C9-C10 -158° | 0.00
2: H12-O1-C2-C3 63°; O1-C2-C3-C4 -179°; C2-C3-C4-C5 -114°; C4-C5-C6-C7 -97°; C7-C8-C9-C10 -151° | 2.59
3: H12-O1-C2-C3 -176°; O1-C2-C3-C4 64°; C2-C3-C4-C5 119°; C4-C5-C6-C7 20°; C7-C8-C9-C10 83° | 2.77
4: H12-O1-C2-C3 177°; O1-C2-C3-C4 -63°; C2-C3-C4-C5 -120°; C4-C5-C6-C7 -41°; C7-C8-C9-C10 -156° | 3.43
5: H12-O1-C2-C3 -47°; O1-C2-C3-C4 65°; C2-C3-C4-C5 16°; C4-C5-C6-C7 -99°; C7-C8-C9-C10 -164° | 3.81